# Computed conformers of O=CC(=O)CO (isolated molecules, atoms numbered as in the SMILES, hydrogens last, machine-learned potential, ±0.4 kJ/mol)

conformer: shape, ΔE (kJ/mol)
1: O1-C2-C3-O4 -178°; C2-C3-C5-O6 -179°; C3-C5-O6-H10 -1°; hydrogen bond O6-H···O4 2.09 Å, 0.0
2: O1-C2-C3-O4 -166°; C2-C3-C5-O6 46°; C3-C5-O6-H10 -67°; hydrogen bond O6-H···O1 2.20 Å, 9.0
3: O1-C2-C3-O4 -180°; C2-C3-C5-O6 -179°; C3-C5-O6-H10 180°, 17.3